**Computed bond strengths (isolated molecules, 298.15 K, some bonds left out, machine-learned potential, ±0.02 eV)**

**CNC1CCSC(F)C1**

| bond | radicals formed | bond dissociation enthalpy (eV) |
| --- | --- | --- |
| C-F | CNC1C[CH]SCC1 + [F] | 4.664 |
| C-H | CNC1[CH]C(F)SCC1 + [H] | 4.302 |
| C-H | CNC1[CH]CSC(F)C1 + [H] | 4.281 |
| C-H | CNC1CCS[C](F)C1 + [H] | 4.172 |
| C-H | CNC1C[CH]SC(F)C1 + [H] | 4.088 |
| C-H | [CH2]NC1CCSC(F)C1 + [H] | 3.991 |
| C-H | CN[C]1CCSC(F)C1 + [H] | 3.973 |
| C-N | C[NH] + FC1C[CH]CCS1 | 3.601 |
| C-N | [CH3] + [NH]C1CCSC(F)C1 | 3.538 |

**CNC1CCSC1C(=O)O**

| bond | radicals formed | bond dissociation enthalpy (eV) |
| --- | --- | --- |
| C-O | CNC1CCSC1[C]=O + [OH] | 4.743 |
| O-H | CNC1CCSC1C([O])=O + [H] | 4.471 |
| C-H | CNC1[CH]CSC1C(=O)O + [H] | 4.260 |
| N-H | C[N]C1CCSC1C(=O)O + [H] | 4.122 |
| C-H | CNC1C[CH]SC1C(=O)O + [H] | 3.996 |
| C-H | CN[C]1CCSC1C(=O)O + [H] | 3.985 |
| C-H | [CH2]NC1CCSC1C(=O)O + [H] | 3.983 |
| C-C | CNC1[CH]SCC1 + O=[C]O | 3.582 |
| C-N | C[NH] + O=C(O)C1[CH]CCS1 | 3.580 |
| C-N | [CH3] + [NH]C1CCSC1C(=O)O | 3.570 |
| C-H | CNC1CCS[C]1C(=O)O + [H] | 3.516 |

**CNC1CCSCC1C**

| bond | radicals formed | bond dissociation enthalpy (eV) |
| --- | --- | --- |
| C-H | [CH2]C1CSCCC1NC + [H] | 4.390 |
| C-H | CNC1[CH]CSCC1C + [H] | 4.232 |
| C-H | CNC1CCSC[C]1C + [H] | 4.112 |
| N-H | C[N]C1CCSCC1C + [H] | 4.044 |
| C-H | CNC1CCS[CH]C1C + [H] | 4.038 |
| C-H | CNC1C[CH]SCC1C + [H] | 4.034 |
| C-H | [CH2]NC1CCSCC1C + [H] | 3.956 |
| C-H | CN[C]1CCSCC1C + [H] | 3.943 |
| C-C | CNC1[CH]CSCC1 + [CH3] | 3.771 |
| C-N | C[NH] + CC1[CH]CCSC1 | 3.538 |
| C-N | [CH3] + CC1CSCCC1[NH] | 3.515 |